Electron affinities of radicals (calculated, isolated molecules, 298.15 K, ±0.5 kcal/mol):

{"radical": "[O]CC1C=CC2=CC=CC21", "anion": "[O-]CC1C=CC2=CC=CC21", "electron_affinity_kcal_per_mol": 49.8}
{"radical": "[S]C1C=CC2=CC=CC21", "anion": "[S-]C1C=CC2=CC=CC21", "electron_affinity_kcal_per_mol": 54.8}
{"radical": "[C]#CC1C2CC12", "anion": "[C-]#CC1C2CC12", "electron_affinity_kcal_per_mol": 69.2}
{"radical": "[O]B(O)C1C=CC2=CC=CC21", "anion": "[O-]B(O)C1C=CC2=CC=CC21", "electron_affinity_kcal_per_mol": 77.2}